Bond lengths and angles, calculated (isolated molecules, atoms numbered as in the SMILES, hydrogens last)

CNc1c(C(=O)[C@@H]2CCCSCN2)ccn1/C=N\O

bond: length (Å)
C1-N2: 1.468
N2-C3: 1.380
C3:C4: 1.385
C4-C5: 1.451
C5=O6: 1.229
C5-C7: 1.522
C7-C8: 1.538
C8-C9: 1.530
C9-C10: 1.531
C10-S11: 1.811
S11-C12: 1.814
C12-N13: 1.443
C4:C14: 1.440
C14:C15: 1.356
C15:N16: 1.403
N16-C17: 1.393
C17=N18: 1.275
N18-O19: 1.399
N16:C3: 1.378
N13-C7: 1.449

angle: value (degrees)
C1-N2-C3: 116.5
N2-C3-C4: 130.0
N2-C3-N16: 121.5
C4-C3-N16: 108.5
C3-C4-C5: 123.1
C3-C4-C14: 106.6
C5-C4-C14: 130.3
C4-C5-O6: 121.8
C4-C5-C7: 118.4
O6-C5-C7: 119.8
C5-C7-C8: 109.5
C5-C7-N13: 110.1
C8-C7-N13: 111.8
C7-C8-C9: 113.4

NC(=O)[C@@H]1CC[C@@H](c2ccccc2)C1

bond: length (Å)
N1-C2: 1.359
C2=O3: 1.217
C2-C4: 1.515
C4-C5: 1.546
C5-C6: 1.528
C6-C7: 1.530
C7-C8: 1.504
C8:C9: 1.397
C9:C10: 1.389
C10:C11: 1.392
C11:C12: 1.389
C12:C13: 1.392
C7-C14: 1.533
C14-C4: 1.552
C13:C8: 1.394

angle: value (degrees)
N1-C2-O3: 121.9
N1-C2-C4: 115.6
O3-C2-C4: 122.4
C2-C4-C5: 111.5
C2-C4-C14: 109.3
C5-C4-C14: 105.3
C4-C5-C6: 105.4
C5-C6-C7: 103.0
C6-C7-C8: 115.4
C6-C7-C14: 102.0
C8-C7-C14: 114.6
C7-C8-C9: 121.2
C7-C8-C13: 120.5
C9-C8-C13: 118.3